Effects of one substituent, calculated (gas phase, 298.15 K, from a machine-learned potential, ±0.03 eV)

Deprotonation enthalpy

substituent: molecule; product; deprotonation enthalpy (eV)
- 4-methylphenyl: Cc1ccc(CC(=O)OC(=O)CC(C)C)cc1; Cc1ccc(CC(=O)OC(=O)[CH-]C(C)C)cc1; 15.276
- H: CC(=O)OC(=O)CC(C)C; CC(=O)OC(=O)[CH-]C(C)C; 15.292
- silyl: CC(C)CC(=O)OC(=O)C[SiH3]; CC(C)[CH-]C(=O)OC(=O)C[SiH3]; 15.187
- 4-aminophenyl: CC(C)CC(=O)OC(=O)Cc1ccc(N)cc1; CC(C)[CH-]C(=O)OC(=O)Cc1ccc(N)cc1; 15.367
- isopropyl: CC(C)CC(=O)OC(=O)CC(C)C; CC(C)[CH-]C(=O)OC(=O)CC(C)C; 15.439

Loss of water

substituent: molecule; product; reaction enthalpy (eV)
- cyano: C=C(C)C(N)(O)CC#N; C=C(C)C(N)=CC#N + O; 0.153
- benzyl: C=C(C)C(N)(O)CCc1ccccc1; C=C(C)C(N)=CCc1ccccc1 + O; 0.371
- dimethylphosphino: C=C(C)C(N)(O)CP(C)C; C=C(C)C(N)=CP(C)C + O; 0.298
- 4-cyanophenyl: C=C(C)C(N)(O)Cc1ccc(C#N)cc1; C=C(C)C(N)=Cc1ccc(C#N)cc1 + O; 0.283
- H: C=C(C)C(C)(N)O; C=C(C)C(=C)N + O; 0.434